Enthalpies of isomers of CHFO2, computed (gas phase, 298.15 K, from a machine-learned potential, ±0.006 eV)

isomer: relative enthalpy (eV)
[O-]/[O+]=C\F: 0.000
[O-]/[O+]=C/F: 0.040